Bond lengths and angles (calculated, isolated molecules, atoms numbered as in the SMILES, hydrogens last)

C#Cc1noc(C(=O)SC)n1

bond	length (Å)
C1#C2	1.204
C2-C3	1.421
C3:N4	1.313
N4:O5	1.388
O5:C6	1.333
C6-C7	1.492
C7=O8	1.207
C7-S9	1.752
S9-C10	1.799
C6:N11	1.294
N11:C3	1.377

angle	value (degrees)
C1-C2-C3	179.3
C2-C3-N4	121.9
C2-C3-N11	123.7
N4-C3-N11	114.4
C3-N4-O5	103.5
N4-O5-C6	106.2
O5-C6-C7	118.2
O5-C6-N11	114.5
C7-C6-N11	127.3
C6-C7-O8	121.7
C6-C7-S9	112.8
O8-C7-S9	125.5
C7-S9-C10	97.0
C6-N11-C3	101.4

C#Cc1noc([C@@](N)(CBr)c2nc(N)nnc2F)c1C

bond	length (Å)
C1#C2	1.205
C2-C3	1.423
C3:N4	1.316
N4:O5	1.382
O5:C6	1.350
C6-C7	1.510
C7-N8	1.451
C7-C9	1.532
C9-Br10	1.944
C7-C11	1.536
C11:N12	1.313
N12:C13	1.349
C13-N14	1.362
C13:N15	1.332
N15:N16	1.332
N16:C17	1.299
C17-F18	1.331
C6:C19	1.358
C19-C20	1.490
C19:C3	1.429
C17:C11	1.404

angle	value (degrees)
C1-C2-C3	176.7
C2-C3-N4	121.0
C2-C3-C19	126.4
N4-C3-C19	112.6
C3-N4-O5	105.1
N4-O5-C6	109.4
O5-C6-C7	117.1
O5-C6-C19	110.5
C7-C6-C19	132.5
C6-C7-N8	108.1
C6-C7-C9	106.9
C6-C7-C11	109.1
N8-C7-C9	108.0
N8-C7-C11	113.1

C#Cc1noc([C@@H](O[C@@]2(CO)CC[C@@H](C)OC2)P(C)C)n1

bond	length (Å)
C1#C2	1.204
C2-C3	1.422
C3:N4	1.309
N4:O5	1.401
O5:C6	1.341
C6-C7	1.488
C7-O8	1.411
O8-C9	1.443
C9-C10	1.524
C10-O11	1.410
C9-C12	1.521
C12-C13	1.525
C13-C14	1.524
C14-C15	1.520
C14-O16	1.432
O16-C17	1.413
C7-P18	1.879
P18-C19	1.833
P18-C20	1.834
C6:N21	1.296
N21:C3	1.379
C17-C9	1.531

angle	value (degrees)
C1-C2-C3	179.2
C2-C3-N4	121.6
C2-C3-N21	123.4
N4-C3-N21	115.0
C3-N4-O5	102.9
N4-O5-C6	106.7
O5-C6-C7	118.6
O5-C6-N21	113.6
C7-C6-N21	127.8
C6-C7-O8	111.4
C6-C7-P18	113.7
O8-C7-P18	104.8
C7-O8-C9	118.0
O8-C9-C10	111.0

C#Cc1noc([C@@H](O[C@@]2(CO)CC[C@H](C)OC2)P(C)C)n1

bond	length (Å)
C1#C2	1.204
C2-C3	1.422
C3:N4	1.309
N4:O5	1.400
O5:C6	1.341
C6-C7	1.488
C7-O8	1.411
O8-C9	1.443
C9-C10	1.524
C10-O11	1.410
C9-C12	1.521
C12-C13	1.524
C13-C14	1.519
C14-C15	1.509
C14-O16	1.427
O16-C17	1.411
C7-P18	1.880
P18-C19	1.834
P18-C20	1.833
C6:N21	1.296
N21:C3	1.379
C17-C9	1.532

angle	value (degrees)
C1-C2-C3	179.1
C2-C3-N4	121.7
C2-C3-N21	123.3
N4-C3-N21	115.0
C3-N4-O5	102.9
N4-O5-C6	106.7
O5-C6-C7	118.6
O5-C6-N21	113.6
C7-C6-N21	127.7
C6-C7-O8	111.6
C6-C7-P18	113.6
O8-C7-P18	105.0
C7-O8-C9	118.0
O8-C9-C10	111.1

C#Cc1noc([C@@H](O[C@]2(CO)CC[C@@H](C)OC2)P(C)C)n1

bond	length (Å)
C1#C2	1.204
C2-C3	1.421
C3:N4	1.309
N4:O5	1.399
O5:C6	1.335
C6-C7	1.494
C7-O8	1.402
O8-C9	1.444
C9-C10	1.526
C10-O11	1.404
C9-C12	1.527
C12-C13	1.529
C13-C14	1.520
C14-C15	1.510
C14-O16	1.421
O16-C17	1.410
C7-P18	1.880
P18-C19	1.833
P18-C20	1.832
C6:N21	1.297
N21:C3	1.380
C17-C9	1.527

angle	value (degrees)
C1-C2-C3	178.7
C2-C3-N4	122.0
C2-C3-N21	123.2
N4-C3-N21	114.7
C3-N4-O5	103.0
N4-O5-C6	106.8
O5-C6-C7	118.0
O5-C6-N21	113.7
C7-C6-N21	128.3
C6-C7-O8	112.3
C6-C7-P18	107.9
O8-C7-P18	110.6
C7-O8-C9	118.6
O8-C9-C10	110.6

C#Cc1noc([C@@H](O[C@]2(CO)CC[C@H](C)OC2)P(C)C)n1

bond	length (Å)
C1#C2	1.204
C2-C3	1.422
C3:N4	1.310
N4:O5	1.399
O5:C6	1.339
C6-C7	1.491
C7-O8	1.406
O8-C9	1.445
C9-C10	1.524
C10-O11	1.408
C9-C12	1.533
C12-C13	1.530
C13-C14	1.521
C14-C15	1.509
C14-O16	1.427
O16-C17	1.415
C7-P18	1.878
P18-C19	1.838
P18-C20	1.835
C6:N21	1.295
N21:C3	1.378
C17-C9	1.522

angle	value (degrees)
C1-C2-C3	179.2
C2-C3-N4	121.6
C2-C3-N21	123.4
N4-C3-N21	115.0
C3-N4-O5	102.8
N4-O5-C6	106.7
O5-C6-C7	118.1
O5-C6-N21	113.8
C7-C6-N21	128.1
C6-C7-O8	110.8
C6-C7-P18	110.5
O8-C7-P18	105.1
C7-O8-C9	120.5
O8-C9-C10	101.0